Computed electron affinities of radicals (gas phase, 298.15 K, machine-learned potential, ±2 kJ/mol):

radical                       anion                          electron affinity (kJ/mol)
NCN([CH]C(N)=O)C=O            NCN(C=O)[CH-]C(N)=O            162
[NH]CN(C=O)Cc1ccc(F)cc1       [NH-]CN(C=O)Cc1ccc(F)cc1       183
Nc1ccc(CN([CH]C(=O)O)C=O)cc1  Nc1ccc(CN(C=O)[CH-]C(=O)O)cc1  200
[NH]c1ccc(CN(C=O)CC(=O)O)cc1  [NH-]c1ccc(CN(C=O)CC(=O)O)cc1  202
O=C[CH]N(C=O)COc1ccccc1       O=C[CH-]N(C=O)COc1ccccc1       228
[NH]C(=O)CN(C=O)CN            [NH-]C(=O)CN(C=O)CN            328
Nc1ccc(CN(C=O)CC([O])=O)cc1   Nc1ccc(CN(C=O)CC(=O)[O-])cc1   380